## Bonds broken and formed, computed (gas phase, 298.15 K, bond dissociation enthalpies in kcal/mol, ±0.5 kcal/mol)

CN=CCCC(=O)O + C -> CN=CC(C)CC(=O)O + [H][H]; broken C-H in CN=CCCC(=O)O 87.5, C-H in C 104.7; formed C-C in CN=CC(C)CC(=O)O 77.1, H-H in [H][H] 104.1; ΔH 192.2 - 181.2 = 11.0 kcal/mol

CN=CCCC(C)=O + C -> CCC(C)=O + CC=NC; broken C-C in CN=CCCC(C)=O 75.0, C-H in C 104.7; formed C-C in CCC(C)=O 84.6, C-H in CC=NC 90.9; ΔH 179.7 - 175.5 = 4.2 kcal/mol

CN=CCCN + C -> CN + CCC=NC; broken N-C in CN=CCCN 87.6, C-H in C 104.7; formed N-C in CN 84.2, C-H in CCC=NC 101.9; ΔH 192.3 - 186.1 = 6.2 kcal/mol

CN=CCOC(C)=O + Br -> CN=CCBr + CC(=O)O; broken C-O in CN=CCOC(C)=O 75.9, Br-H in Br 87.2; formed C-Br in CN=CCBr 58.8, O-H in CC(=O)O 109.3; ΔH 163.1 - 168.1 = -5.0 kcal/mol

CN=CCS + [H][H] -> CS + C=NC; broken C-C in CN=CCS 83.9, H-H in [H][H] 104.1; formed C-H in CS 94.8, C-H in C=NC 96.9; ΔH 188.0 - 191.7 = -3.7 kcal/mol

CN=CC[N+](=O)[O-] + Br -> O=[N+]([O-])CBr + C=NC; broken C-C in CN=CC[N+](=O)[O-] 88.1, Br-H in Br 87.2; formed C-Br in O=[N+]([O-])CBr 63.4, C-H in C=NC 96.9; ΔH 175.3 - 160.3 = 15.0 kcal/mol